# Isomers, computed (gas phase, 298.15 K)

## C12H10N2O (±0.011 eV)

{"isomer": "N#CCCO/C=C/c1ccc(C#N)cc1", "relative_enthalpy_ev": 0.000}
{"isomer": "N#CCCO/C=C\\c1ccc(C#N)cc1", "relative_enthalpy_ev": 0.021}

## C12H10ClNO (±0.011 eV)

{"isomer": "N#Cc1ccc([C@@H]2CC[C@H](Cl)C2=O)cc1", "relative_enthalpy_ev": 0.000}
{"isomer": "N#Cc1ccc([C@@H]2CC[C@@H](Cl)C2=O)cc1", "relative_enthalpy_ev": 0.052}

## C3H9NOS (±0.013 eV)

{"isomer": "NC[C@@H](O)CS", "relative_enthalpy_ev": 0.000}
{"isomer": "N[C@@H](CO)CS", "relative_enthalpy_ev": 0.036}
{"isomer": "NCCSCO", "relative_enthalpy_ev": 0.109}

## C13H16N2S (±0.011 eV)

{"isomer": "C[C@@]1(Sc2ccncc2)CCC[C@@H](C#N)C1", "relative_enthalpy_ev": 0.000}
{"isomer": "C[C@@]1(Sc2ccncc2)CCC[C@H](C#N)C1", "relative_enthalpy_ev": 0.063}

## C7H13NOS (±0.009 eV)

{"isomer": "CC(=O)N[C@@H]1CCC[C@@H]1S", "relative_enthalpy_ev": 0.000}
{"isomer": "CC(=O)N[C@@H]1CCC[C@H]1S", "relative_enthalpy_ev": 0.006}

## C8H16N2S (±0.02 eV)

{"isomer": "N[C@@H]1NCC[C@@H]2SCCC[C@@H]12", "relative_enthalpy_ev": 0.000}
{"isomer": "C1CS[C@@H]2NCNCC[C@H]2C1", "relative_enthalpy_ev": 0.584}
{"isomer": "CN(C)[C@@H]1NCC[C@H]2SC[C@@H]12", "relative_enthalpy_ev": 1.376}
{"isomer": "CS[C@@H]1C[C@H]2CC[C@@]2(NN)C1", "relative_enthalpy_ev": 1.882}

## C4H7NO2 (±0.007 eV)

{"isomer": "CC/C=C\\ON=O", "relative_enthalpy_ev": 0.000}
{"isomer": "CC/C=C/ON=O", "relative_enthalpy_ev": 0.012}

## C9H11BN2O3 (±0.011 eV)

{"isomer": "Nc1ccc(CC(=O)/N=C\\B(O)O)cc1", "relative_enthalpy_ev": 0.000}
{"isomer": "Nc1ccc(CC(=O)/N=C/B(O)O)cc1", "relative_enthalpy_ev": 0.016}